**Conformers of CC(C)[C@H]1CC[C@H](C)[C@H]([C@@](C)(CCl)C(C)(C)C)[C@@H]1C=O (calculated, gas phase, atoms numbered as in the SMILES, hydrogens last, from a machine-learned potential, ±0.1 kcal/mol)**

| conformer | shape | energy above the lowest (kcal/mol) |
| --- | --- | --- |
| 1 | C1-C2-C4-C5 41°; C7-C9-C10-C11 -76°; C9-C10-C12-Cl13 59°; C9-C10-C14-C15 -154°; C9-C18-C19-O20 -23°; C2 on C4 axial; C8 on C7 axial; C10 on C9 equatorial; C19 on C18 axial | 0.00 |
| 2 | C1-C2-C4-C5 60°; C7-C9-C10-C11 -151°; C9-C10-C12-Cl13 73°; C9-C10-C14-C15 73°; C9-C18-C19-O20 -147°; C2 on C4 axial; C8 on C7 axial; C10 on C9 equatorial; C19 on C18 axial | 1.11 |
| 3 | C1-C2-C4-C5 61°; C7-C9-C10-C11 -155°; C9-C10-C12-Cl13 -160°; C9-C10-C14-C15 -48°; C9-C18-C19-O20 -143°; C2 on C4 axial; C8 on C7 axial; C10 on C9 equatorial; C19 on C18 axial | 1.53 |
| 4 | C1-C2-C4-C5 60°; C7-C9-C10-C11 -153°; C9-C10-C12-Cl13 -163°; C9-C10-C14-C15 -49°; C9-C18-C19-O20 22°; C2 on C4 axial; C8 on C7 axial; C10 on C9 equatorial; C19 on C18 axial | 1.57 |